Calculated positions (Å) and forces (kJ/mol/Å, ±0.9), distorted molecules. Atoms in the order of the SMILES, hydrogens last

# CC(=O)[C@H]1O[C@@H]1C#N

Energy above the relaxed shape: 21.9 kJ/mol

13
positions, forces
C -1.559 0.226 -1.135 -67.5 -52.4 98.1
C -0.287 -0.550 -1.141 -6.3 140.5 105.6
O -0.090 -1.500 -1.824 34.0 -140.8 -96.3
C 0.811 -0.056 -0.224 111.1 -86.2 -160.8
O 0.663 1.209 0.367 7.4 118.5 -50.3
C 0.577 0.092 1.187 -8.4 -16.2 198.7
C 1.695 -0.074 2.139 -433.6 58.1 -353.8
N 2.526 -0.282 2.857 360.8 -77.0 310.8
H -1.962 0.344 -0.114 27.6 -5.8 -27.4
H -2.301 -0.298 -1.711 -14.8 -10.9 -32.3
H -1.413 1.214 -1.498 20.7 78.4 -39.6
H 1.834 -0.318 -0.573 -75.0 19.4 31.4
H -0.432 -0.061 1.576 43.9 -25.5 15.9

Bond to hydrogen, length, relaxed length, force on H away from its neighbour:
C1–H9 1.104 1.089 -36.0
C1–H10 1.076 1.085 32.8
C1–H11 1.063 1.090 89.3
C4–H12 1.112 1.084 -83.4
C6–H13 1.092 1.083 -31.3

# CCC(=O)OC[SiH3]

Energy above the relaxed shape: 606.3 kJ/mol

17
positions, forces
C -1.029 -2.260 1.725 560.2 -512.6 88.3
C -1.208 -1.031 1.039 1336.4 354.5 1062.2
C 0.193 -0.681 0.430 -378.4 192.6 -299.8
O 1.063 -1.436 0.195 81.2 87.1 24.6
O -0.075 0.749 -0.311 205.5 -365.1 -15.4
C 1.101 0.953 -1.316 -21.0 201.6 607.5
Si 0.656 2.630 -2.019 748.2 208.5 766.0
H -0.756 -3.230 1.050 -68.2 236.8 122.6
H -1.828 -2.504 2.253 -361.8 -123.2 213.8
H -0.112 -2.369 2.647 -232.8 90.8 -284.4
H -1.178 -0.166 1.912 -95.4 -170.3 -211.7
H -1.862 -0.952 0.468 -995.4 144.1 -880.2
H 1.919 0.839 -0.473 -66.1 81.4 -238.9
H 1.273 0.239 -2.022 -17.0 -240.0 -170.9
H -0.394 2.476 -2.596 -748.8 -72.7 -455.8
H 0.543 3.775 -0.679 -1.1 -175.0 -215.3
H 1.888 2.964 -2.646 54.1 61.4 -112.6

Bond to hydrogen, length, relaxed length, force on H away from its neighbour:
C1–H8 1.213 1.087 -273.0
C1–H9 0.988 1.090 437.1
C1–H10 1.305 1.088 -372.1
C2–H11 1.229 1.091 -272.5
C2–H12 0.872 1.091 1336.3
C6–H13 1.180 1.091 -224.3
C6–H14 1.019 1.092 283.8
Si7–H15 1.208 1.474 877.9
Si7–H16 1.766 1.474 -276.7
Si7–H17 1.422 1.476 110.9